Computed positions (bohr), relaxed molecules. Atoms in no particular order

26
C9H14O3
H -3.839 -0.183 7.158
H -6.032 -4.939 0.009
H -3.123 -3.429 7.533
C -4.323 -4.507 1.037
O 2.411 0.018 -3.969
C -1.843 -1.816 4.031
C 0.216 0.546 0.851
H -1.145 -0.057 -0.583
H -0.386 -3.253 3.697
C 2.879 2.253 -3.892
C -4.153 -2.493 2.534
C 1.131 3.160 0.320
H -2.739 -5.784 0.810
H -5.744 -1.211 2.733
H 5.968 0.513 -7.397
H 2.883 5.903 -1.970
H 1.778 -0.809 0.783
H 5.439 3.243 -9.309
H -0.712 -1.122 7.865
O 4.008 3.505 -5.794
H 0.764 4.511 1.814
C 2.311 3.955 -1.769
H 2.928 1.075 -8.677
C 4.620 1.969 -7.931
O -0.889 0.585 3.289
C -2.413 -1.630 6.828

Bonds of each atom but hydrogen, with their lengths:
C4: H2 2.041, C11 2.515, H13 2.047
O5: C10 2.285
C6: H9 2.073, C11 2.835, O25 2.688, C26 2.861
C7: H8 2.067, C12 2.820, H17 2.069, O25 2.677
C10: O5 2.285, O20 2.542, C22 2.780
C11: C4 2.515, C6 2.835, H14 2.053
C12: C7 2.820, H21 2.047, C22 2.528
O20: C10 2.542, C24 2.702
C22: C10 2.780, C12 2.528, H16 2.040
C24: H15 2.055, H18 2.048, O20 2.702, H23 2.054
O25: C6 2.688, C7 2.677
C26: H1 2.058, H3 2.059, C6 2.861, H19 2.056

Double bonds: C4=C11, O5=C10, C12=C22

SMILES: C=C[C@H](C)OC/C=C\C(=O)OC

Atoms in the order of the SMILES: C4, C11, C6, C26, O25, C7, C12, C22, C10, O5, O20, C24

---

27
C9H16O2
O -1.151 3.291 0.588
H 1.901 -0.557 6.522
H 2.338 -3.058 -8.897
C -1.342 0.644 0.863
C 1.070 -0.740 -5.914
C -1.066 4.671 2.883
C 0.597 -3.086 3.426
H 3.963 -3.471 -5.834
H -0.353 0.173 -7.077
C -1.257 -0.400 -1.818
H -4.976 0.465 0.868
C 0.343 -0.935 5.261
C 2.529 -2.518 -6.938
H 0.712 4.371 3.880
C 0.744 -0.408 2.503
H 2.318 -4.181 3.443
C 1.216 0.100 -3.219
H -1.104 -4.122 2.981
H -1.614 -2.428 -1.722
H 1.616 2.120 -3.135
H -2.818 0.468 -2.863
H -1.227 6.650 2.366
H 2.768 -0.887 -2.287
H -1.515 -0.582 6.017
H -2.629 4.157 4.122
H 2.593 0.275 1.968
O -3.655 -0.008 2.019

Bonds of each atom but hydrogen, with their lengths:
O1: C4 2.668, C6 2.679
C4: O1 2.668, C10 2.878, C15 2.854, O27 2.667
C5: H9 2.052, C13 2.518, C17 2.827
C6: O1 2.679, H14 2.060, H22 2.052, H25 2.060
C7: C12 2.839, C15 2.836, H16 2.040, H18 2.041
C10: C4 2.878, C17 2.886, H19 2.061, H21 2.069
C12: H2 2.040, C7 2.839, C15 2.836, H24 2.037
C13: H3 2.041, C5 2.518, H8 2.045
C15: C4 2.854, C7 2.836, C12 2.836, H26 2.042
C17: C5 2.827, C10 2.886, H20 2.061, H23 2.062
O27: C4 2.667, H11 1.815

Double bond: C5=C13

SMILES: C=CCC[C@](O)(OC)C1CC1

Atoms in the order of the SMILES: C13, C5, C17, C10, C4, O27, O1, C6, C15, C12, C7